## Deprotonation enthalpies, computed (gas phase, 298.15 K, ±0.03 eV)

### CC(=O)CCc1cccc(C2CC2)c1

ion formed	atom	deprotonation enthalpy (eV)
[CH2-]C(=O)CCc1cccc(C2CC2)c1	C	15.643
CC(=O)[CH-]Cc1cccc(C2CC2)c1	C	15.694

### CC(=O)CCc1cccc(CO)c1

ion formed	atom	deprotonation enthalpy (eV)
CC(=O)[CH-]Cc1cccc(CO)c1	C	15.449
[CH2-]C(=O)CCc1cccc(CO)c1	C	15.487
CC(=O)CCc1cccc(C[O-])c1	O	15.832

### CC(=O)CCc1cccc(F)c1

ion formed	atom	deprotonation enthalpy (eV)
CC(=O)[CH-]Cc1cccc(F)c1	C	15.536
[CH2-]C(=O)CCc1cccc(F)c1	C	15.648

### CC(=O)CCc1cccc(O)c1

ion formed	atom	deprotonation enthalpy (eV)
CC(=O)CCc1cccc([O-])c1	O	14.933
CC(=O)[CH-]Cc1cccc(O)c1	C	15.536
[CH2-]C(=O)CCc1cccc(O)c1	C	15.623

### CC(=O)CCc1cccc(S)c1

ion formed	atom	deprotonation enthalpy (eV)
CC(=O)CCc1cccc([S-])c1	S	14.563
CC(=O)[CH-]Cc1cccc(S)c1	C	15.511
[CH2-]C(=O)CCc1cccc(S)c1	C	15.610

### CC(=O)CCc1cccc([N+](=O)[O-])c1

ion formed	atom	deprotonation enthalpy (eV)
CC(=O)[CH-]Cc1cccc([N+](=O)[O-])c1	C	15.292
[CH2-]C(=O)CCc1cccc([N+](=O)[O-])c1	C	15.415

### CC(=O)NCCc1cccc(-c2ccccc2)c1

ion formed	atom	deprotonation enthalpy (eV)
CC(=O)[N-]CCc1cccc(-c2ccccc2)c1	N	15.317
[CH2-]C(=O)NCCc1cccc(-c2ccccc2)c1	C	16.046

### CC(=O)NCCc1cccc(C(=O)O)c1

ion formed	atom	deprotonation enthalpy (eV)
CC(=O)NCCc1cccc(C(=O)[O-])c1	O	14.474
CC(=O)[N-]CCc1cccc(C(=O)O)c1	N	15.345
[CH2-]C(=O)NCCc1cccc(C(=O)O)c1	C	16.078

### CC(=O)NCCc1cccc(C(C)=O)c1

ion formed	atom	deprotonation enthalpy (eV)
CC(=O)[N-]CCc1cccc(C(C)=O)c1	N	15.166
[CH2-]C(=O)c1cccc(CCNC(C)=O)c1	C	15.546
[CH2-]C(=O)NCCc1cccc(C(C)=O)c1	C	15.899

### CC(=O)NCCc1cccc(C(F)(F)F)c1

ion formed	atom	deprotonation enthalpy (eV)
CC(=O)[N-]CCc1cccc(C(F)(F)F)c1	N	15.288
[CH2-]C(=O)NCCc1cccc(C(F)(F)F)c1	C	15.977

### CC(=O)NCCc1cccc(C)c1

ion formed	atom	deprotonation enthalpy (eV)
CC(=O)[N-]CCc1cccc(C)c1	N	15.514
[CH2-]C(=O)NCCc1cccc(C)c1	C	16.168

### CC(=O)NCCc1cccc(C=O)c1

ion formed	atom	deprotonation enthalpy (eV)
CC(=O)[N-]CCc1cccc(C=O)c1	N	15.232
[CH2-]C(=O)NCCc1cccc(C=O)c1	C	15.947